Acidities, calculated (isolated molecules, 298.15 K, ±0.5 kcal/mol)

OCC1CCCCC1Cl:

| ion formed | atom | deprotonation enthalpy (kcal/mol) |
| --- | --- | --- |
| [O-]CC1CCCCC1Cl | O | 369.1 |

OCc1cc(C2CC2)[nH]n1:

| ion formed | atom | deprotonation enthalpy (kcal/mol) |
| --- | --- | --- |
| OCc1cc(C2CC2)[n-]n1 | N | 345.8 |
| [O-]Cc1cc(C2CC2)[nH]n1 | O | 376.0 |

FC(F)(F)n1c(CNC2CCCC2)nc2cccnc21:

| ion formed | atom | deprotonation enthalpy (kcal/mol) |
| --- | --- | --- |
| FC(F)(F)n1c(C[N-]C2CCCC2)nc2cccnc21 | N | 373.1 |

COc1ccnc(S(C)(=O)=O)n1:

| ion formed | atom | deprotonation enthalpy (kcal/mol) |
| --- | --- | --- |
| [CH2-]S(=O)(=O)c1nccc(OC)n1 | C | 363.1 |

CC(CS)OC(=O)CB(O)O:

| ion formed | atom | deprotonation enthalpy (kcal/mol) |
| --- | --- | --- |
| CC(C[S-])OC(=O)CB(O)O | S | 336.0 |
| CC(CS)OC(=O)[CH-]B(O)O | C | 345.7 |
| CC(CS)OC(=O)CB([O-])O | O | 351.0 |

CC(=O)Oc1ccc(-c2ccccc2)cn1:

| ion formed | atom | deprotonation enthalpy (kcal/mol) |
| --- | --- | --- |
| [CH2-]C(=O)Oc1ccc(-c2ccccc2)cn1 | C | 357.5 |

C=CC(OC(=O)C[Si](C)(C)C)OC(F)(F)F:

| ion formed | atom | deprotonation enthalpy (kcal/mol) |
| --- | --- | --- |
| C=CC(OC(=O)[CH-][Si](C)(C)C)OC(F)(F)F | C | 349.2 |